**Vibrations, computed (gas phase, harmonic)**

**CC(=O)OC[C@H](C=O)C1CCC1, C9H14O3**

Harmonic vibrations (cm^-1): 34, 44, 59, 72, 82, 99, 136, 140, 208, 277, 298, 339, 362, 460, 491, 594, 610, 668, 692, 780, 792, 848, 885, 918, 923, 940, 963, 992, 1006, 1034, 1072, 1075, 1098, 1106, 1154, 1195, 1208, 1237, 1259, 1261, 1264, 1274, 1284, 1295, 1308, 1346, 1400, 1408, 1421, 1432, 1480, 1485, 1488, 1491, 1499, 1519, 1772, 1800, 2937, 3020, 3052, 3052, 3063, 3066, 3070, 3078, 3112, 3127, 3138, 3139, 3141, 3183
Zero-point energy: 577.5 kJ/mol
Entropy at 298.15 K (vibrations below 60 cm^-1 counted as 60): 484.0 J/(mol K)
Rotational constants (GHz): 1.491, 0.547, 0.440

**CC(=O)OC[C@H](C=O)OC(C)=O, C7H10O5**

Harmonic vibrations (cm^-1): 36, 48, 66, 80, 89, 94, 106, 137, 183, 238, 288, 307, 356, 417, 445, 569, 595, 610, 646, 673, 750, 835, 845, 908, 955, 988, 1021, 1038, 1071, 1074, 1074, 1124, 1173, 1263, 1276, 1301, 1331, 1383, 1403, 1408, 1417, 1427, 1480, 1482, 1483, 1487, 1488, 1789, 1800, 1813, 2986, 3054, 3066, 3067, 3091, 3145, 3145, 3155, 3184, 3184
Zero-point energy: 448.3 kJ/mol
Entropy at 298.15 K (vibrations below 60 cm^-1 counted as 60): 486.8 J/(mol K)
Rotational constants (GHz): 1.851, 0.545, 0.524

**CC(=O)OC[C@H](C=O)P(C)C, C7H13O3P**

Harmonic vibrations (cm^-1): 42, 49, 50, 74, 83, 123, 157, 195, 211, 218, 240, 272, 293, 314, 348, 366, 463, 567, 611, 650, 686, 726, 739, 828, 844, 880, 918, 922, 971, 1000, 1016, 1067, 1073, 1120, 1125, 1199, 1259, 1288, 1322, 1337, 1346, 1403, 1420, 1425, 1466, 1468, 1481, 1481, 1485, 1488, 1492, 1760, 1803, 2912, 3031, 3034, 3067, 3075, 3088, 3120, 3123, 3125, 3131, 3141, 3143, 3184
Zero-point energy: 510.4 kJ/mol
Entropy at 298.15 K (vibrations below 60 cm^-1 counted as 60): 496.0 J/(mol K)
Rotational constants (GHz): 1.717, 0.508, 0.479

**CC(=O)OC[C@H](Cl)C=O, C5H7ClO3**

Harmonic vibrations (cm^-1): 34, 59, 78, 92, 111, 213, 290, 300, 343, 359, 473, 511, 609, 660, 816, 845, 918, 985, 1005, 1074, 1082, 1121, 1144, 1231, 1264, 1278, 1355, 1399, 1410, 1420, 1479, 1487, 1494, 1781, 1806, 2995, 3068, 3094, 3129, 3144, 3162, 3186
Zero-point energy: 312.8 kJ/mol
Entropy at 298.15 K (vibrations below 60 cm^-1 counted as 60): 422.5 J/(mol K)
Rotational constants (GHz): 2.579, 0.818, 0.709

**CC(C)(C)[C@H](C=O)CC(N)=O, C8H15NO2**

Harmonic vibrations (cm^-1): 27, 55, 66, 116, 149, 214, 228, 252, 276, 290, 307, 324, 380, 394, 430, 442, 482, 490, 563, 586, 668, 704, 787, 865, 897, 923, 950, 953, 963, 993, 1000, 1048, 1072, 1115, 1142, 1204, 1220, 1260, 1267, 1308, 1338, 1364, 1406, 1408, 1412, 1426, 1436, 1482, 1487, 1493, 1498, 1512, 1519, 1526, 1635, 1757, 1766, 2967, 3020, 3028, 3031, 3036, 3085, 3103, 3105, 3108, 3111, 3114, 3122, 3146, 3578, 3710
Zero-point energy: 593.0 kJ/mol
Entropy at 298.15 K (vibrations below 60 cm^-1 counted as 60): 461.9 J/(mol K)
Rotational constants (GHz): 1.686, 0.748, 0.626

**CC(C)(C)[C@H](C=O)CO, C7H14O2**

Harmonic vibrations (cm^-1): 64, 100, 140, 210, 238, 254, 274, 301, 308, 330, 358, 387, 393, 444, 510, 541, 699, 790, 842, 918, 940, 949, 958, 965, 1017, 1032, 1063, 1085, 1144, 1202, 1231, 1259, 1281, 1320, 1359, 1401, 1403, 1406, 1423, 1432, 1442, 1488, 1493, 1496, 1512, 1514, 1521, 1532, 1758, 2952, 2991, 3026, 3028, 3030, 3032, 3095, 3099, 3105, 3110, 3117, 3123, 3141, 3805
Zero-point energy: 534.6 kJ/mol
Entropy at 298.15 K (vibrations below 60 cm^-1 counted as 60): 411.9 J/(mol K)
Rotational constants (GHz): 2.134, 1.364, 1.100